Reaction thermochemistry (calculated, gas phase, 298.15 K, ±0.6 to 1.1 kcal/mol):

reaction: heat of reaction (kcal/mol)
C=Cc1cc(CC)cc(S)n1 + ClCl → C=Cc1cc(C(C)Cl)cc(S)n1 + Cl: -29.2
C=CC1CCC(C(C)C)CC1 + ClCl → C=CC1CCC(C(C)CCl)CC1 + Cl: -29.4
CC(=O)NCC(=O)C=CCCl + CN → CN=C(C=CCCl)CNC(C)=O + O: -1.3
COC(C)(O)CC#N + C → CCC#N + COC(C)O: 5.9
O=C(NCF)c1cccc(Cc2ccccc2)c1 + O → NCF + O=C(O)c1cccc(Cc2ccccc2)c1: 0.4
C#CC(NC(=O)c1ccccc1)C1CC1 + ClCl → C#CC(NC(=O)c1cccc(Cl)c1)C1CC1 + Cl: -29.0
C=CCOC1(C#N)CCCc2cnc(OCC(=O)OC)nc21 + Cl → COC(=O)COc1ncc2c(n1)C(C#N)(OCC(C)Cl)CCC2: -18.6
O=C(OCO)OCC(F)F → O=COC(=O)OCC(F)F + [H][H]: 15.4
CNC(=O)C(N)C1CCC1 + C → CC1CCC1 + CNC(=O)CN: 6.1
C=Cc1cnc(C=C)nc1 + Br → C=Cc1ncc(CCBr)cn1: -14.7
CC(=O)NC(Cc1ccc(F)cc1)N=O + ClCl → CC(=O)NC(Cc1ccc(F)cc1Cl)N=O + Cl: -27.8